Bonds broken and formed, computed (isolated molecules, 298.15 K, bond dissociation enthalpies in kJ/mol, ±2 kJ/mol):

CC1CCCC(C(C)C)C1 + O (water) → CC(C)C1CCC(O)C(C)C1 + [H][H] (hydrogen): ΔH 73.9 kJ/mol
  broken: C-H in CC1CCCC(C(C)C)C1 415.1, O-H in O (water) 496.4
  formed: C-O in CC(C)C1CCC(O)C(C)C1 402.2, H-H in [H][H] (hydrogen) 435.4

CSc1ccc(N)nn1 + C (methane) → CC (ethane) + Nc1ccc(S)nn1: ΔH 10.8 kJ/mol
  broken: C-S in CSc1ccc(N)nn1 297.6, C-H in C (methane) 438.0
  formed: C-C in CC (ethane) 376.5, S-H in Nc1ccc(S)nn1 348.3